Reaction enthalpies from bond strengths, computed (gas phase, 298.15 K, bond dissociation enthalpies in kJ/mol, machine-learned potential, ±3 kJ/mol)

COc1ccc(C=CN(C)C)cc1 + chlorine (ClCl) -> COc1ccc(Cl)cc1 + CN(C)C=CCl
Broken: C-C in COc1ccc(C=CN(C)C)cc1 494.7, Cl-Cl in chlorine (ClCl) 242.0
Formed: C-Cl in COc1ccc(Cl)cc1 408.1, C-Cl in CN(C)C=CCl 395.9
ΔH = 736.7 - 804.0 = -67.3 kJ/mol

C=CCC(=O)c1cccc(N(C)C)c1 + ammonia (N) -> CN(C)N + C=CCC(=O)c1ccccc1
Broken: N-C in C=CCC(=O)c1cccc(N(C)C)c1 398.7, N-H in ammonia (N) 448.6
Formed: N-N in CN(C)N 260.9, C-H in C=CCC(=O)c1ccccc1 471.6
ΔH = 847.3 - 732.5 = 114.8 kJ/mol

CC(=O)OCNc1cccc(C=O)c1 + water (O) -> formic acid (O=CO) + CC(=O)OCNc1ccccc1
Broken: C-C in CC(=O)OCNc1cccc(C=O)c1 416.3, O-H in water (O) 496.4
Formed: C-O in formic acid (O=CO) 456.8, C-H in CC(=O)OCNc1ccccc1 470.2
ΔH = 912.7 - 927.0 = -14.3 kJ/mol

NS(=O)(=O)Cc1cccc([N+](=O)[O-])n1 + chloromethane (CCl) -> methane (C) + NS(=O)(=O)Cc1cc(Cl)cc([N+](=O)[O-])n1
Broken: H-C in NS(=O)(=O)Cc1cccc([N+](=O)[O-])n1 475.3, C-Cl in chloromethane (CCl) 349.7
Formed: H-C in methane (C) 438.0, C-Cl in NS(=O)(=O)Cc1cc(Cl)cc([N+](=O)[O-])n1 401.1
ΔH = 825.0 - 839.1 = -14.1 kJ/mol